Geometry (calculated, gas phase, Å, at the energy minimum)

38
C11H21N3O2S
H -1.3433 0.0880 4.1350
H 1.4523 -1.5720 -3.8326
H -0.1357 -2.0879 3.9696
H -0.1226 3.4603 -1.4926
H -0.1803 -0.0762 -4.7035
C 0.5741 -1.6698 3.2573
C 0.5654 1.0377 -0.9498
H -2.8780 -0.5673 0.6237
H -1.5281 1.4499 -1.1303
H 0.8891 -2.4753 2.6016
H 1.8203 0.3921 2.2337
O 1.4743 -0.9948 -1.9187
C -0.5708 0.5146 3.4966
O -1.2705 -2.2758 1.3367
C 0.9996 0.1204 1.5690
H 0.9229 0.9114 -3.7593
H 1.4363 -1.2953 3.8101
C 1.5225 -0.7557 0.4317
H -1.5918 -0.0685 -2.6584
H -1.1705 3.2137 -2.7316
C -0.6449 1.4986 -1.7784
N -0.3578 2.8412 -2.2589
H 0.2626 0.8230 4.1294
C 0.7301 -0.4776 -0.8340
N -2.1950 -0.2213 1.2749
C 0.1580 0.1386 -3.6871
H -0.9735 1.4087 3.0239
H 2.5607 -0.4959 0.2199
H -0.2510 -0.9664 -0.7897
H 1.4795 -1.8132 0.6830
H -0.0652 -1.8733 -2.9697
C -1.2224 -1.0981 1.6475
C 0.7452 -1.1470 -3.1212
S 0.4754 1.6847 0.7548
C -0.0767 -0.5215 2.4847
N -0.9652 0.6766 -2.9297
H 1.4707 1.4296 -1.4156
H -1.9953 0.7641 1.2778

Structure: CC(C)(C(N)=O)[C@H]1C[C@@H]2OCCN[C@H](N)[C@H]2S1

38
C11H21N3O2S
C 1.4295 1.0393 0.3286
H 2.4833 1.0861 0.0503
N -1.3215 -2.0762 -0.5674
H 1.2084 -1.9654 2.8522
C -1.5679 1.3669 0.5424
C 1.6091 -3.2938 1.2211
H 2.9265 -2.3331 2.6266
C 0.5797 1.4884 -0.8559
C 0.9837 -1.1851 -0.6471
H 1.9846 -1.5132 -0.9286
H 0.0080 4.1449 -0.7528
N 0.2673 -3.2190 0.6601
C -0.5178 3.5628 0.0009
H 2.3323 -3.4175 0.4140
H -1.7409 0.3281 0.2588
O -0.9928 2.8470 -2.7895
H 1.6721 -4.1908 1.8419
H 0.3585 -3.0815 -1.4037
H 1.2916 1.6799 1.1995
H -1.5247 -1.5308 -1.3957
H -2.5243 1.8551 0.7343
C -1.5234 2.2958 -1.8422
H -1.4595 4.0628 0.2291
C 1.9978 -2.1117 2.1017
H -1.0237 1.3691 1.4866
H -3.1664 1.2203 -1.2092
H -0.3731 -2.8433 1.3502
H 0.0786 3.5371 0.9129
C -0.7798 2.1399 -0.5096
C 0.0871 -2.4375 -0.5581
N -2.8040 1.8442 -1.9035
H 0.2161 -0.5110 1.2555
H -1.8723 -2.9250 -0.6047
H 1.1210 2.2136 -1.4591
S 0.4308 0.0009 -1.9194
C 1.1345 -0.4141 0.6676
O 2.2350 -0.8979 1.4189
H -3.2433 1.8647 -2.8065

Structure: CC(C)(C(N)=O)[C@H]1C[C@@H]2OCCN[C@@H](N)[C@H]2S1

35
C13H15N3O3S
C -1.6070 1.2738 -1.2972
C -0.4815 -2.1096 1.1764
H 1.1315 -3.4714 1.5865
N -1.5283 -3.5982 -0.4615
H 1.1510 -2.8671 -0.0709
C -0.3057 0.7968 -1.3038
H -1.2444 -2.9454 -1.1679
C 1.6878 2.7061 -1.2377
N 2.8653 3.3897 0.3517
H -0.4267 -2.5691 3.2843
C 0.9565 -2.5941 0.9651
C 1.6170 4.1099 -1.2926
C 2.4048 4.5169 -0.2416
H 1.1138 -0.6231 -0.5826
H 0.0053 -0.8928 2.8810
H 2.6722 5.4936 0.1191
H -2.1591 -4.3375 -0.7125
C -0.8405 -0.9265 0.2906
C -0.6611 -1.7220 2.6441
H 3.4715 3.3192 1.1484
O -1.9361 -3.9634 1.7273
C -1.4061 -3.2976 0.8593
H -1.6845 -1.4197 2.8549
S 0.8985 1.5770 -2.3254
H -2.8966 -0.9421 0.9138
C -2.1581 -0.4476 0.2950
H 1.6658 -1.8214 1.2608
H -3.5653 0.9734 -0.4708
H -1.8778 2.1083 -1.9271
O 1.8474 0.5836 -2.7195
C -2.5401 0.6326 -0.4865
H 1.0810 4.7080 -2.0049
O 0.2172 2.3844 -3.2926
N 2.4447 2.2671 -0.2367
C 0.0877 -0.2921 -0.5266

Structure: CC(C)(C(N)=O)c1cccc(S(=O)(=O)c2cc[nH]n2)c1

44
C14H25N3O2
C 0.0568 -1.2065 0.1105
N -1.5899 -1.8927 1.8788
H -1.6199 -0.9055 2.1004
H -2.1744 0.8972 -1.2127
C 0.2734 2.1303 -1.6690
H 1.0921 2.6300 -2.1868
N 2.2417 1.0076 -0.6046
C -1.0696 -3.5057 0.1242
C 2.4963 2.2629 0.1741
H 1.5856 -1.1658 -1.4096
C 0.0132 2.9751 1.2378
H 0.2448 0.4361 -3.0046
H -2.5283 -2.2503 2.0138
H -0.5537 -5.2628 1.0046
H 1.9862 -0.8044 0.9761
C -1.2745 0.3389 -1.4746
H 3.3682 2.2196 0.8229
O -1.0665 0.7383 0.9543
H 0.6739 -0.7896 2.1711
H 1.2443 1.2878 1.5733
H 0.1305 3.2844 2.2754
H -1.5962 -0.6365 -1.8291
H 1.1545 -2.7831 -0.8792
H -1.9485 2.2583 1.9094
C 0.7503 -1.8011 -1.1220
H 0.0770 -1.9332 -1.9659
N -0.5924 -4.2689 1.1364
H 2.5400 3.1571 -0.4533
C 1.0516 -1.2730 1.2741
O -1.3332 -3.9449 -0.9818
H -2.0333 -1.6941 -0.2014
H 2.5700 1.0466 -1.5639
C -0.4679 1.1059 -2.5181
H 1.2515 -2.3165 1.5161
H -0.5681 -3.8666 2.0576
C -1.2904 2.1453 1.0513
C -1.2325 -2.0258 0.4620
C 1.1120 2.0421 0.8016
C -0.3627 0.2506 -0.2229
C 0.7763 1.2887 -0.4777
H -0.4289 2.9027 -1.3511
H -0.0350 3.8765 0.6253
H -1.8371 2.4930 0.1715
H -1.0873 1.5523 -3.2943

Structure: CC(C)([C@H](N)C(N)=O)[C@]12CCC[C@]13NC[C@H]3CCO2